## Bond lengths and angles (calculated, isolated molecules, atoms numbered as in the SMILES, hydrogens last)

### COC(=O)c1cc(C=O)c(C)o1

bond: length (Å)
- C1-O2: 1.432
- O2-C3: 1.340
- C3=O4: 1.203
- C3-C5: 1.467
- C5:C6: 1.354
- C6:C7: 1.431
- C7-C8: 1.458
- C8=O9: 1.212
- C7:C10: 1.371
- C10-C11: 1.481
- C10:O12: 1.347
- O12:C5: 1.369
- C1-H13: 1.087
- C1-H14: 1.086
- C1-H15: 1.083
- C6-H16: 1.075
- C8-H17: 1.103
- C11-H18: 1.086
- C11-H19: 1.089
- C11-H20: 1.089

angle: value (degrees)
- C1-O2-C3: 114.1
- O2-C3-O4: 124.8
- O2-C3-C5: 110.3
- O4-C3-C5: 124.9
- C3-C5-C6: 133.0
- C3-C5-O12: 116.4
- C6-C5-O12: 110.7
- C5-C6-C7: 105.7
- C6-C7-C8: 126.7
- C6-C7-C10: 106.4
- C8-C7-C10: 126.9
- C7-C8-O9: 123.5
- C7-C10-C11: 133.6
- C7-C10-O12: 110.1

### COC(=O)c1cc(C=O)co1

bond: length (Å)
- C1-O2: 1.433
- O2-C3: 1.339
- C3=O4: 1.203
- C3-C5: 1.469
- C5:C6: 1.357
- C6:C7: 1.430
- C7-C8: 1.461
- C8=O9: 1.211
- C7:C10: 1.365
- C10:O11: 1.342
- O11:C5: 1.366
- C1-H12: 1.083
- C1-H13: 1.086
- C1-H14: 1.086
- C6-H15: 1.075
- C8-H16: 1.103
- C10-H17: 1.075

angle: value (degrees)
- C1-O2-C3: 114.0
- O2-C3-O4: 124.9
- O2-C3-C5: 110.2
- O4-C3-C5: 124.8
- C3-C5-C6: 132.9
- C3-C5-O11: 116.2
- C6-C5-O11: 110.9
- C5-C6-C7: 105.7
- C6-C7-C8: 128.2
- C6-C7-C10: 105.9
- C8-C7-C10: 126.0
- C7-C8-O9: 123.6
- C7-C10-O11: 111.1
- C10-O11-C5: 106.5

### COC(=O)c1oc(C=O)cc1SC

bond: length (Å)
- C1-O2: 1.434
- O2-C3: 1.335
- C3=O4: 1.209
- C3-C5: 1.457
- C5:O6: 1.358
- O6:C7: 1.354
- C7-C8: 1.461
- C8=O9: 1.211
- C7:C10: 1.365
- C10:C11: 1.424
- C11-S12: 1.737
- S12-C13: 1.801
- C11:C5: 1.377
- C1-H14: 1.083
- C1-H15: 1.087
- C1-H16: 1.086
- C8-H17: 1.101
- C10-H18: 1.075
- C13-H19: 1.087
- C13-H20: 1.087
- C13-H21: 1.087

angle: value (degrees)
- C1-O2-C3: 114.0
- O2-C3-O4: 125.1
- O2-C3-C5: 113.0
- O4-C3-C5: 121.9
- C3-C5-O6: 120.3
- C3-C5-C11: 128.7
- O6-C5-C11: 111.0
- C5-O6-C7: 106.3
- O6-C7-C8: 116.7
- O6-C7-C10: 111.2
- C8-C7-C10: 132.1
- C7-C8-O9: 122.8
- C7-C10-C11: 106.2
- C10-C11-S12: 129.1